Calculated positions (Å), relaxed molecules. Atoms in the order of the SMILES, hydrogens last

**CSc1ccc(CCl)s1**

atom  x (Å)   y (Å)   z (Å)
C1    2.055   -1.301  -2.214
S2    1.183   -2.311  -0.993
C3    0.369   -1.068  -0.076
C4    0.695   -0.605  1.173
C5    -0.208  0.382   1.644
C6    -1.210  0.657   0.751
C7    -2.305  1.642   0.919
Cl8   -1.990  3.167   0.019
S9    -1.059  -0.301  -0.666
H10   2.767   -0.641  -1.725
H11   1.351   -0.723  -2.806
H12   2.585   -1.996  -2.861
H13   1.553   -0.968  1.718
H14   -0.125  0.877   2.600
H15   -3.256  1.271   0.552
H16   -2.403  1.917   1.965

**CC(=O)CC[SiH2][SiH3]**

atom  x (Å)   y (Å)   z (Å)
C1    1.342   -0.930  -2.253
C2    0.402   -0.168  -1.358
O3    -0.784  -0.421  -1.315
C4    1.012   0.929   -0.515
C5    0.033   1.589   0.450
Si6   -0.509  0.526   1.907
Si7   -1.940  -1.244  1.415
H8    2.021   -1.521  -1.638
H9    1.952   -0.245  -2.842
H10   0.779   -1.588  -2.907
H11   1.877   0.513   0.010
H12   1.425   1.662   -1.215
H13   -0.854  1.917   -0.095
H14   0.498   2.483   0.869
H15   -1.183  1.408   2.890
H16   0.714   -0.002  2.563
H17   -3.085  -0.791  0.604
H18   -1.241  -2.348  0.730
H19   -2.462  -1.768  2.699

**CC(C)C(O)(O)CC=O**

atom  x (Å)   y (Å)   z (Å)
C1    -1.901  0.262   -0.781
C2    -0.487  -0.235  -1.050
C3    -0.425  -1.758  -0.993
C4    0.551   0.431   -0.139
O5    1.801   -0.042  -0.553
O6    0.492   1.842   -0.270
C7    0.308   0.180   1.345
C8    1.396   0.695   2.248
O9    2.542   0.892   1.912
H10   -2.577  -0.113  -1.548
H11   -1.949  1.348   -0.780
H12   -2.271  -0.101  0.179
H13   -0.193  0.076   -2.058
H14   -1.079  -2.182  -1.754
H15   -0.774  -2.129  -0.028
H16   0.585   -2.121  -1.161
H17   2.444   0.298   0.086
H18   0.844   2.050   -1.140
H19   -0.634  0.634   1.651
H20   0.225   -0.893  1.537
H21   1.101   0.866   3.296

**C=CCC(=S)COC(F)(F)F**

atom  x (Å)   y (Å)   z (Å)
C1    0.744   1.273   -1.751
C2    -0.541  1.254   -1.401
C3    -1.321  -0.004  -1.123
C4    -1.626  -0.101  0.348
S5    -3.103  0.114   0.974
C6    -0.450  -0.284  1.269
O7    0.491   -1.175  0.647
C8    1.692   -1.222  1.237
F9    1.616   -1.579  2.524
F10   2.324   -0.044  1.204
F11   2.432   -2.108  0.599
H12   1.307   0.356   -1.866
H13   1.261   2.203   -1.931
H14   -1.083  2.184   -1.280
H15   -0.732  -0.870  -1.427
H16   -2.263  0.000   -1.666
H17   0.023   0.689   1.420
H18   -0.773  -0.690  2.223

**CS[C@H]1CC[C@H]1C(C)C**

atom  x (Å)   y (Å)   z (Å)
C1    -1.474  2.486   -1.986
S2    -0.596  1.869   -0.541
C3    -0.658  0.111   -0.943
C4    0.333   -0.292  -2.062
C5    1.363   -0.650  -0.971
C6    0.196   -0.744  0.035
C7    0.398   -0.321  1.478
C8    -0.915  -0.383  2.247
C9    1.458   -1.200  2.131
H10   -2.495  2.110   -2.005
H11   -0.960  2.205   -2.903
H12   -1.495  3.571   -1.911
H13   -1.701  -0.178  -1.071
H14   0.603   0.473   -2.787
H15   -0.018  -1.181  -2.586
H16   2.003   0.201   -0.739
H17   1.977   -1.535  -1.122
H18   -0.211  -1.761  0.019
H19   0.758   0.712   1.482
H20   -0.779  -0.056  3.279
H21   -1.293  -1.408  2.269
H22   -1.671  0.253   1.788
H23   1.129   -2.241  2.152
H24   2.402   -1.155  1.589
H25   1.644   -0.887  3.158

**CC(=O)O/C=C/N(C)C[Si](C)(C)C**

atom  x (Å)   y (Å)   z (Å)
C1    -3.004  -2.762  -2.968
C2    -1.807  -2.265  -2.217
O3    -0.917  -2.948  -1.781
O4    -1.855  -0.920  -2.093
C5    -0.788  -0.320  -1.429
C6    -0.899  0.977   -1.123
N7    0.013   1.721   -0.391
C8    0.181   3.082   -0.874
C9    1.262   1.046   -0.036
Si10  1.166   0.120   1.615
C11   0.944   1.429   2.931
C12   2.798   -0.762  1.846
C13   -0.241  -1.099  1.725
H14   -3.911  -2.482  -2.437
H15   -3.038  -2.297  -3.951
H16   -2.945  -3.840  -3.065
H17   0.023   -0.978  -1.178
H18   -1.786  1.514   -1.432
H19   0.770   3.124   -1.798
H20   -0.796  3.521   -1.066
H21   0.680   3.678   -0.113
H22   1.635   0.434   -0.870
H23   2.019   1.820   0.122
H24   0.028   1.993   2.754
H25   0.880   0.984   3.924
H26   1.779   2.133   2.934
H27   2.838   -1.251  2.820
H28   3.639   -0.070  1.788
H29   2.942   -1.530  1.085
H30   -0.132  -1.929  1.027
H31   -1.196  -0.613  1.520
H32   -0.282  -1.511  2.735

**C=C[C@H]1C[C@@H]1/C=C\C(F)F**

atom  x (Å)   y (Å)   z (Å)
C1    -2.743  0.044   0.834
C2    -1.835  0.831   0.254
C3    -0.732  0.335   -0.584
C4    -0.190  1.178   -1.710
C5    0.630   0.985   -0.468
C6    1.869   0.168   -0.523
C7    2.102   -0.939  0.184
C8    1.150   -1.513  1.174
F9    1.833   -1.872  2.296
F10   0.587   -2.657  0.683
H11   -3.529  0.455   1.450
H12   -2.721  -1.029  0.698
H13   -1.880  1.905   0.406
H14   -0.726  -0.733  -0.756
H15   -0.640  2.147   -1.872
H16   0.126   0.659   -2.602
H17   0.677   1.847   0.189
H18   2.647   0.516   -1.194
H19   3.030   -1.485  0.074
H20   0.346   -0.844  1.468

**BrC(Br)CCOc1ccccc1**

atom  x (Å)   y (Å)   z (Å)
Br1   -2.773  0.736   -2.680
C2    -2.408  -1.040  -1.994
Br3   -3.588  -2.329  -2.825
C4    -0.965  -1.437  -2.215
C5    0.006   -0.547  -1.471
O6    -0.319  -0.640  -0.094
C7    0.417   0.112   0.775
C8    1.466   0.942   0.394
C9    2.146   1.671   1.370
C10   1.792   1.576   2.707
C11   0.741   0.738   3.075
C12   0.057   0.008   2.119
H13   -2.675  -1.013  -0.946
H14   -0.740  -1.414  -3.281
H15   -0.850  -2.464  -1.865
H16   -0.075  0.489   -1.808
H17   1.029   -0.894  -1.644
H18   1.760   1.034   -0.640
H19   2.960   2.317   1.069
H20   2.324   2.147   3.453
H21   0.455   0.653   4.113
H22   -0.761  -0.646  2.387